Vibrations (computed, isolated molecules, harmonic)

C#Cc1cc(S)cc(F)n1, C7H4FNS:

Frequencies (harmonic, cm-1): 116, 123, 174, 187, 227, 233, 361, 392, 424, 484, 549, 588, 606, 650, 669, 669, 741, 862, 874, 877, 945, 1002, 1019, 1127, 1220, 1278, 1339, 1437, 1465, 1602, 1628, 2175, 2718, 3213, 3219, 3462
Zero-point energy: 2.396 eV
Entropy at 298.15 K (vibrations below 60 cm^-1 counted as 60): 391.3 J/(mol K)
Rotational constants (GHz): 1.463, 0.897, 0.556

C=Cc1cc(C#N)cc(CC)n1, C10H10N2:

Frequencies (harmonic, cm-1): 34, 74, 112, 126, 158, 183, 206, 240, 302, 364, 392, 420, 465, 530, 555, 571, 630, 649, 720, 781, 797, 894, 904, 916, 933, 965, 999, 1013, 1020, 1069, 1094, 1115, 1168, 1216, 1260, 1293, 1316, 1331, 1369, 1409, 1428, 1462, 1471, 1492, 1505, 1516, 1600, 1637, 1683, 2286, 3043, 3056, 3101, 3123, 3133, 3160, 3174, 3209, 3209, 3260
Zero-point energy: 4.782 eV
Entropy at 298.15 K (vibrations below 60 cm^-1 counted as 60): 441.0 J/(mol K)
Rotational constants (GHz): 1.095, 0.759, 0.465

C=Cc1cc(C(C)=O)nc(C2CC2)c1, C12H13NO:

Frequencies (harmonic, cm-1): 33, 42, 63, 116, 120, 139, 153, 166, 217, 258, 330, 332, 363, 460, 467, 478, 533, 582, 598, 638, 668, 726, 762, 792, 835, 866, 885, 892, 918, 937, 946, 974, 983, 1010, 1016, 1045, 1056, 1067, 1088, 1089, 1129, 1153, 1189, 1211, 1222, 1247, 1284, 1313, 1338, 1392, 1419, 1447, 1459, 1465, 1474, 1474, 1482, 1509, 1601, 1646, 1684, 1755, 3057, 3128, 3149, 3151, 3156, 3164, 3169, 3177, 3183, 3220, 3240, 3251, 3253
Zero-point energy: 6.003 eV
Entropy at 298.15 K (vibrations below 60 cm^-1 counted as 60): 484.5 J/(mol K)
Rotational constants (GHz): 0.794, 0.580, 0.345

C=Cc1cc(C2CC2)cc(C(F)(F)F)n1, C11H10F3N:

Frequencies (harmonic, cm-1): 26, 36, 60, 102, 116, 152, 166, 202, 244, 319, 322, 353, 366, 396, 499, 504, 537, 555, 580, 625, 658, 727, 738, 788, 790, 835, 859, 882, 899, 912, 936, 940, 967, 1007, 1027, 1055, 1061, 1081, 1086, 1132, 1143, 1201, 1205, 1208, 1217, 1235, 1273, 1297, 1315, 1357, 1421, 1466, 1476, 1478, 1486, 1520, 1610, 1659, 1682, 3148, 3151, 3157, 3177, 3188, 3195, 3216, 3236, 3248, 3248
Zero-point energy: 5.130 eV
Entropy at 298.15 K (vibrations below 60 cm^-1 counted as 60): 485.5 J/(mol K)
Rotational constants (GHz): 0.623, 0.506, 0.300

C=Cc1cc(C=C)nc(S(C)(=O)=O)c1, C10H11NO2S:

Frequencies (harmonic, cm-1): 30, 39, 82, 101, 114, 156, 196, 206, 208, 235, 281, 303, 327, 377, 397, 477, 486, 489, 542, 559, 590, 626, 672, 742, 774, 778, 882, 909, 921, 930, 952, 965, 975, 983, 1007, 1011, 1014, 1062, 1067, 1155, 1186, 1210, 1276, 1303, 1330, 1335, 1346, 1375, 1404, 1450, 1455, 1465, 1472, 1483, 1588, 1634, 1681, 1685, 3064, 3159, 3160, 3168, 3169, 3174, 3183, 3186, 3225, 3253, 3259
Zero-point energy: 5.226 eV
Entropy at 298.15 K (vibrations below 60 cm^-1 counted as 60): 491.2 J/(mol K)
Rotational constants (GHz): 0.693, 0.549, 0.328

C=Cc1cc(CO)cc(S(C)(=O)=O)n1, C9H11NO3S:

Frequencies (harmonic, cm-1): 30, 47, 78, 104, 117, 153, 190, 198, 207, 241, 245, 260, 285, 325, 374, 430, 464, 502, 508, 543, 573, 580, 644, 693, 776, 784, 876, 892, 936, 947, 963, 975, 983, 1008, 1013, 1046, 1064, 1103, 1151, 1182, 1202, 1221, 1267, 1273, 1328, 1333, 1346, 1374, 1408, 1452, 1454, 1465, 1466, 1482, 1513, 1596, 1646, 1682, 3010, 3046, 3065, 3160, 3170, 3176, 3186, 3205, 3219, 3259, 3867
Zero-point energy: 5.230 eV
Entropy at 298.15 K (vibrations below 60 cm^-1 counted as 60): 498.5 J/(mol K)
Rotational constants (GHz): 0.806, 0.453, 0.310